Computed vibrations (gas phase, harmonic):

COC[C@@H]1C=C[C@H]([N+](=O)[O-])C=C1, C8H11NO3:

Harmonic vibrations (cm^-1): 3, 24, 82, 100, 129, 179, 216, 237, 295, 328, 367, 425, 471, 525, 578, 606, 704, 722, 774, 816, 852, 916, 926, 963, 987, 1001, 1006, 1028, 1066, 1107, 1136, 1170, 1187, 1191, 1220, 1232, 1254, 1288, 1306, 1370, 1382, 1392, 1411, 1429, 1449, 1482, 1500, 1513, 1529, 1614, 1690, 1735, 2977, 2999, 3018, 3035, 3057, 3108, 3144, 3163, 3177, 3187, 3199
Zero-point energy: 117.2 kcal/mol
Entropy at 298.15 K (vibrations below 60 cm^-1 counted as 60): 447.8 J/(mol K)
Rotational constants (GHz): 1.833, 0.532, 0.494

CN(CO)C(=O)CC=O, C5H9NO3:

Harmonic vibrations (cm^-1): 59, 66, 88, 98, 129, 180, 243, 310, 394, 417, 473, 524, 568, 639, 726, 746, 887, 975, 1009, 1035, 1073, 1086, 1143, 1157, 1202, 1241, 1277, 1331, 1411, 1414, 1440, 1450, 1478, 1495, 1504, 1512, 1541, 1702, 1778, 2960, 3042, 3077, 3082, 3108, 3142, 3153, 3180, 3785
Zero-point energy: 92.0 kcal/mol
Entropy at 298.15 K (vibrations below 60 cm^-1 counted as 60): 416.9 J/(mol K)
Rotational constants (GHz): 2.651, 1.092, 0.942

COC(=O)[C@]1(C(N)=O)CO[C@H](C(F)(F)F)[C@H]1Cl, C8H9ClF3NO4:

Harmonic vibrations (cm^-1): 27, 49, 64, 78, 84, 117, 128, 143, 164, 199, 212, 234, 241, 282, 305, 314, 337, 361, 399, 412, 431, 502, 539, 571, 603, 637, 665, 690, 716, 729, 810, 815, 860, 889, 947, 1000, 1016, 1050, 1081, 1104, 1140, 1153, 1172, 1186, 1191, 1221, 1225, 1248, 1280, 1284, 1316, 1325, 1341, 1372, 1388, 1438, 1480, 1498, 1505, 1522, 1626, 1766, 1776, 3068, 3072, 3078, 3148, 3160, 3183, 3193, 3583, 3727
Zero-point energy: 115.0 kcal/mol
Entropy at 298.15 K (vibrations below 60 cm^-1 counted as 60): 546.8 J/(mol K)
Rotational constants (GHz): 0.553, 0.411, 0.302

COC(=O)[C@]1(C(N)=O)CO[C@H](C(F)(F)F)[C@@H]1Cl, C8H9ClF3NO4:

Harmonic vibrations (cm^-1): 37, 58, 67, 70, 79, 116, 118, 147, 157, 165, 217, 231, 243, 260, 278, 294, 315, 330, 403, 415, 425, 509, 536, 571, 586, 602, 685, 701, 727, 754, 801, 815, 837, 877, 942, 975, 992, 1059, 1095, 1110, 1124, 1164, 1181, 1185, 1198, 1212, 1227, 1233, 1276, 1287, 1321, 1332, 1350, 1373, 1394, 1429, 1481, 1498, 1505, 1523, 1634, 1771, 1783, 3061, 3070, 3076, 3143, 3155, 3175, 3192, 3595, 3732
Zero-point energy: 114.8 kcal/mol
Entropy at 298.15 K (vibrations below 60 cm^-1 counted as 60): 553.2 J/(mol K)
Rotational constants (GHz): 0.732, 0.321, 0.272

COC(=O)[C@]1(C(N)=O)CO[C@@H](C(F)(F)F)[C@@H]1Cl, C8H9ClF3NO4:

Harmonic vibrations (cm^-1): 28, 42, 45, 61, 86, 110, 134, 152, 158, 182, 216, 241, 261, 278, 295, 346, 377, 390, 402, 427, 464, 480, 540, 569, 632, 648, 673, 691, 711, 776, 801, 838, 877, 883, 947, 995, 1004, 1066, 1082, 1109, 1138, 1157, 1179, 1185, 1191, 1218, 1225, 1264, 1266, 1292, 1322, 1343, 1357, 1391, 1411, 1430, 1482, 1498, 1505, 1523, 1608, 1752, 1780, 3057, 3072, 3103, 3130, 3131, 3159, 3190, 3544, 3704
Zero-point energy: 115.3 kcal/mol
Entropy at 298.15 K (vibrations below 60 cm^-1 counted as 60): 546.5 J/(mol K)
Rotational constants (GHz): 0.616, 0.345, 0.302

CC(=O)Nc1cccc2cc(F)[nH]c12, C10H9FN2O:

Harmonic vibrations (cm^-1): 41, 49, 90, 141, 149, 219, 244, 281, 332, 366, 374, 488, 526, 538, 556, 566, 591, 609, 624, 636, 681, 695, 742, 758, 787, 803, 881, 891, 966, 971, 1014, 1028, 1060, 1072, 1093, 1169, 1188, 1232, 1271, 1282, 1324, 1368, 1391, 1410, 1466, 1479, 1484, 1500, 1534, 1569, 1628, 1641, 1681, 1739, 3060, 3147, 3148, 3171, 3192, 3208, 3277, 3509, 3637
Zero-point energy: 110.9 kcal/mol
Entropy at 298.15 K (vibrations below 60 cm^-1 counted as 60): 449.9 J/(mol K)
Rotational constants (GHz): 0.938, 0.610, 0.375